# Calculated bond lengths and angles of CS[C@@H]1C[C@H]1S (isolated molecules, atoms numbered as in the SMILES, hydrogens last)

bond: length (Å)
C1-S2: 1.802
S2-C3: 1.769
C3-C4: 1.501
C4-C5: 1.503
C5-S6: 1.778
C5-C3: 1.508

angle: value (degrees)
C1-S2-C3: 99.1
S2-C3-C4: 117.3
S2-C3-C5: 118.9
C4-C3-C5: 59.9
C3-C4-C5: 60.3
C4-C5-S6: 116.3
C4-C5-C3: 59.8
S6-C5-C3: 119.8